# Calculated bonds broken and formed (isolated molecules, 298.15 K, bond dissociation enthalpies in kcal/mol, ±0.5 kcal/mol)

CC(=O)C(C)CC#N + hydrogen bromide, Br → bromomethane, CBr + CC(=O)CCC#N: ΔH 6.0 kcal/mol
  broken: C-C in CC(=O)C(C)CC#N 83.1, Br-H in hydrogen bromide, Br 87.2
  formed: C-Br in bromomethane, CBr 70.2, C-H in CC(=O)CCC#N 94.1